**Reaction thermochemistry, calculated (gas phase, 298.15 K, ±2 kJ/mol)**

reaction,type,ΔH (kJ/mol),ΔG (kJ/mol)
FC(F)(F)C1COO1 + C (methane) ⇌ CC1COO1 + FC(F)F (fluoroform),exchange of groups with methane,10,3